Computed forces (±0.009 eV/Å), one bond to hydrogen stretched or pressed. Atoms in the order of the SMILES, hydrogens last

| molecule | bond | relaxed length (Å) | length (Å) | force on H, away from its neighbour (eV/Å) | energy above the relaxed shape (eV) |
| --- | --- | --- | --- | --- | --- |
| COC[C@@H]1CC[C@H](Br)C1=O | C3–H14 | 1.098 | 1.427 | -4.094 | 0.924 |
| O=[N+]([O-])[C@H]1CC[C@@H](OC(F)(F)F)CC1 | C14–H24 | 1.088 | 0.958 | 6.469 | 0.374 |
| CC(C)N(F)C(=O)O | C1–H10 | 1.088 | 1.196 | -2.671 | 0.161 |
| CC(=O)OCC(=O)O/N=C\Br | C5–H15 | 1.088 | 1.306 | -4.007 | 0.536 |
| O=C(O)OCCCl | O3–H8 | 0.964 | 0.847 | 8.918 | 0.449 |
| C[S@@](=O)[C@H]1CC[C@@H](C(N)=O)CC1 | C11–H24 | 1.090 | 1.004 | 3.654 | 0.145 |
| C#C[C@@H]1CCC=C1C(C)=O | C6–H17 | 1.082 | 1.406 | -4.786 | 1.045 |
| CC(C)[C@@H](C)N | N6–H19 | 1.011 | 0.931 | 4.633 | 0.172 |